Calculated conformers of O=S(=O)(N[C@H]1OC[C@H]2CCC[C@@H]21)[C@@H]1CC[C@@H]1CCO (gas phase, atoms numbered as in the SMILES, hydrogens last, ±0.4 kJ/mol):

conformer,shape,energy above the lowest (kJ/mol)
1,O1-S2-N4-C5 180°; S2-N4-C5-O6 79°; O1-S2-C13-C14 43°; C15-C16-C17-C18 72°; C16-C17-C18-O19 62°,0.0
2,O1-S2-N4-C5 179°; S2-N4-C5-O6 79°; O1-S2-C13-C14 43°; C15-C16-C17-C18 67°; C16-C17-C18-O19 61°,0.1
3,O1-S2-N4-C5 -8°; S2-N4-C5-O6 148°; O1-S2-C13-C14 57°; C15-C16-C17-C18 172°; C16-C17-C18-O19 172°; hydrogen bond O19-H···O6 1.92 Å,1.3
4,O1-S2-N4-C5 49°; S2-N4-C5-O6 80°; O1-S2-C13-C14 176°; C15-C16-C17-C18 72°; C16-C17-C18-O19 -176°,4.3
5,O1-S2-N4-C5 178°; S2-N4-C5-O6 81°; O1-S2-C13-C14 34°; C15-C16-C17-C18 -28°; C16-C17-C18-O19 -177°,12.7